Isomers of C8H11N5O3, calculated (gas phase, 298.15 K, ±0.7 kcal/mol):

isomer: enthalpy above the lowest of these (kcal/mol)
O/N=C/[C@]1(/N=C/c2nnno2)CCCOC1: 64.8
C/C=C/C(=N\OCNC(C)=O)c1nnon1: 57.4
O=[N+]([O-])C1(/C=N/c2nnco2)CCNCC1: 52.6
COC(=O)[C@]1(/N=C/c2nnn[nH]2)CCCO1: 0.0